**Calculated reaction enthalpies from bond strengths (isolated molecules, 298.15 K, bond dissociation enthalpies in kJ/mol, machine-learned potential, ±2 kJ/mol)**

C#CCCC(=O)CCO + C → C#CCC + CC(=O)CCO
Broken: C-C in C#CCCC(=O)CCO 306.2, C-H in C 438.0
Formed: C-C in C#CCC 330.1, C-H in CC(=O)CCO 403.2
ΔH = 744.2 - 733.3 = 10.9 kJ/mol